Bonds broken and formed, computed (gas phase, 298.15 K, bond dissociation enthalpies in kJ/mol, machine-learned potential, ±2 kJ/mol):

N#CCC=C=CCC=O + hydrogen chloride (Cl) -> N#CCC=C=CCl + acetaldehyde (CC=O); broken C-C in N#CCC=C=CCC=O 303.3, Cl-H in hydrogen chloride (Cl) 431.1; formed C-Cl in N#CCC=C=CCl 296.1, C-H in acetaldehyde (CC=O) 398.6; ΔH 734.4 - 694.7 = 39.7 kJ/mol